**Calculated conformers (gas phase, atoms numbered as in the SMILES, hydrogens last, machine-learned potential, ±0.4 kJ/mol)**

C[C@H](O)c1cccc([C@H](F)[C@H](O)C#N)c1F

| conformer | shape | energy above the lowest (kJ/mol) |
| --- | --- | --- |
| 1 | C1-C2-O3-H21 53°; C1-C2-C4-C5 103°; C7-C8-C9-F10 18°; C8-C9-C11-O12 -179°; C9-C11-O12-H27 -58° | 0.0 |
| 2 | C1-C2-O3-H21 173°; C1-C2-C4-C5 95°; C7-C8-C9-F10 21°; C8-C9-C11-O12 -173°; C9-C11-O12-H27 -174° | 7.2 |
| 3 | C1-C2-O3-H21 172°; C1-C2-C4-C5 96°; C7-C8-C9-F10 35°; C8-C9-C11-O12 64°; C9-C11-O12-H27 59° | 7.4 |
| 4 | C1-C2-O3-H21 55°; C1-C2-C4-C5 102°; C7-C8-C9-F10 19°; C8-C9-C11-O12 -173°; C9-C11-O12-H27 -174° | 9.3 |

C[C@H](O)c1cccc([C@H](F)[C@@H](O)C#N)c1F

| conformer | shape | energy above the lowest (kJ/mol) |
| --- | --- | --- |
| 1 | C1-C2-O3-H21 171°; C1-C2-C4-C5 96°; C7-C8-C9-F10 -125°; C8-C9-C11-O12 179°; C9-C11-O12-H27 -56° | 0.0 |
| 2 | C1-C2-O3-H21 -58°; C1-C2-C4-C5 -108°; C7-C8-C9-F10 15°; C8-C9-C11-O12 63°; C9-C11-O12-H27 59° | 1.8 |
| 3 | C1-C2-O3-H21 171°; C1-C2-C4-C5 5°; C7-C8-C9-F10 14°; C8-C9-C11-O12 62°; C9-C11-O12-H27 59° | 2.1 |
| 4 | C1-C2-O3-H21 -65°; C1-C2-C4-C5 -112°; C7-C8-C9-F10 35°; C8-C9-C11-O12 177°; C9-C11-O12-H27 -55° | 3.2 |
| 5 | C1-C2-O3-H21 -60°; C1-C2-C4-C5 -108°; C7-C8-C9-F10 -128°; C8-C9-C11-O12 179°; C9-C11-O12-H27 -56° | 4.4 |

C[C@H](O)c1cccc([C@@H](F)[C@H](O)C#N)c1F

| conformer | shape | energy above the lowest (kJ/mol) |
| --- | --- | --- |
| 1 | C1-C2-O3-H21 170°; C1-C2-C4-C5 95°; C7-C8-C9-F10 -40°; C8-C9-C11-O12 -179°; C9-C11-O12-H27 55° | 0.0 |
| 2 | C1-C2-O3-H21 172°; C1-C2-C4-C5 98°; C7-C8-C9-F10 -37°; C8-C9-C11-O12 61°; C9-C11-O12-H27 -64° | 1.9 |
| 3 | C1-C2-O3-H21 172°; C1-C2-C4-C5 94°; C7-C8-C9-F10 125°; C8-C9-C11-O12 -179°; C9-C11-O12-H27 56° | 2.3 |
| 4 | C1-C2-O3-H21 -59°; C1-C2-C4-C5 -108°; C7-C8-C9-F10 -13°; C8-C9-C11-O12 -62°; C9-C11-O12-H27 -59° | 3.5 |
| 5 | C1-C2-O3-H21 170°; C1-C2-C4-C5 95°; C7-C8-C9-F10 -37°; C8-C9-C11-O12 173°; C9-C11-O12-H27 172° | 5.1 |

CCC(=O)CCN

| conformer | shape | energy above the lowest (kJ/mol) |
| --- | --- | --- |
| 1 | C1-C2-C3-O4 4°; C2-C3-C5-C6 -175°; C3-C5-C6-N7 66°; C5-C6-N7-H17 170° | 0.0 |
| 2 | C1-C2-C3-O4 4°; C2-C3-C5-C6 -175°; C3-C5-C6-N7 65°; C5-C6-N7-H17 58° | 3.8 |
| 3 | C1-C2-C3-O4 88°; C2-C3-C5-C6 169°; C3-C5-C6-N7 -65°; C5-C6-N7-H17 74° | 3.9 |
| 4 | C1-C2-C3-O4 -112°; C2-C3-C5-C6 171°; C3-C5-C6-N7 -64°; C5-C6-N7-H17 74° | 5.7 |
| 5 | C1-C2-C3-O4 3°; C2-C3-C5-C6 -177°; C3-C5-C6-N7 176°; C5-C6-N7-H17 68° | 7.4 |

COC[C@H]1C[C@H]1/C=C/OC(F)(F)F

| conformer | shape | energy above the lowest (kJ/mol) |
| --- | --- | --- |
| 1 | C1-O2-C3-C4 -179°; O2-C3-C4-C5 -150°; C5-C6-C7-C8 -30°; C7-C8-O9-C10 -178°; C8-O9-C10-F11 180° | 0.0 |
| 2 | C1-O2-C3-C4 -179°; O2-C3-C4-C5 -149°; C5-C6-C7-C8 -29°; C7-C8-O9-C10 162°; C8-O9-C10-F11 60° | 0.4 |
| 3 | C1-O2-C3-C4 -176°; O2-C3-C4-C5 -17°; C5-C6-C7-C8 -150°; C7-C8-O9-C10 -172°; C8-O9-C10-F11 -61° | 2.7 |
| 4 | C1-O2-C3-C4 178°; O2-C3-C4-C5 83°; C5-C6-C7-C8 -27°; C7-C8-O9-C10 159°; C8-O9-C10-F11 -61° | 4.6 |
| 5 | C1-O2-C3-C4 -179°; O2-C3-C4-C5 -158°; C5-C6-C7-C8 118°; C7-C8-O9-C10 -1°; C8-O9-C10-F11 -180° | 6.1 |

COC[C@H]1C[C@H]1/C=C\OC(F)(F)F

| conformer | shape | energy above the lowest (kJ/mol) |
| --- | --- | --- |
| 1 | C1-O2-C3-C4 -179°; O2-C3-C4-C5 -18°; C5-C6-C7-C8 -151°; C7-C8-O9-C10 -160°; C8-O9-C10-F11 -180° | 0.0 |
| 2 | C1-O2-C3-C4 -180°; O2-C3-C4-C5 87°; C5-C6-C7-C8 -152°; C7-C8-O9-C10 -173°; C8-O9-C10-F11 -60° | 1.6 |
| 3 | C1-O2-C3-C4 70°; O2-C3-C4-C5 -169°; C5-C6-C7-C8 -157°; C7-C8-O9-C10 -159°; C8-O9-C10-F11 -60° | 1.6 |
| 4 | C1-O2-C3-C4 -178°; O2-C3-C4-C5 -149°; C5-C6-C7-C8 -61°; C7-C8-O9-C10 170°; C8-O9-C10-F11 179° | 2.5 |
| 5 | C1-O2-C3-C4 -68°; O2-C3-C4-C5 -143°; C5-C6-C7-C8 -68°; C7-C8-O9-C10 180°; C8-O9-C10-F11 61° | 6.6 |